Conformers, calculated (gas phase, atoms numbered as in the SMILES, hydrogens last, ±0.004 eV):

COC(=O)Oc1nnc(N(C)C)cc1P(C)C

conformer: shape, ΔE (eV)
1: C1-O2-C3-O4 0°; O2-C3-O5-C6 180°; C3-O5-C6-N7 -89°; N8-C9-N10-C11 13°; C13-C14-P15-C16 -111°, 0.000
2: C1-O2-C3-O4 0°; O2-C3-O5-C6 -180°; C3-O5-C6-N7 89°; N8-C9-N10-C11 163°; C13-C14-P15-C16 9°, 0.001
3: C1-O2-C3-O4 -1°; O2-C3-O5-C6 -173°; C3-O5-C6-N7 74°; N8-C9-N10-C11 -13°; C13-C14-P15-C16 121°, 0.048
4: C1-O2-C3-O4 0°; O2-C3-O5-C6 -174°; C3-O5-C6-N7 78°; N8-C9-N10-C11 163°; C13-C14-P15-C16 121°, 0.049
5: C1-O2-C3-O4 0°; O2-C3-O5-C6 2°; C3-O5-C6-N7 86°; N8-C9-N10-C11 -13°; C13-C14-P15-C16 11°, 0.065

COC(=O)S[C@@](C)(Cl)Oc1nnns1

1: C1-O2-C3-O4 0°; O2-C3-S5-C6 175°; C3-S5-C6-C7 65°; S5-C6-O9-C10 -47°; C6-O9-C10-N11 144°, 0.000
2: C1-O2-C3-O4 1°; O2-C3-S5-C6 -177°; C3-S5-C6-C7 63°; S5-C6-O9-C10 -52°; C6-O9-C10-N11 -9°, 0.021
3: C1-O2-C3-O4 0°; O2-C3-S5-C6 179°; C3-S5-C6-C7 63°; S5-C6-O9-C10 -179°; C6-O9-C10-N11 4°, 0.036
4: C1-O2-C3-O4 1°; O2-C3-S5-C6 179°; C3-S5-C6-C7 178°; S5-C6-O9-C10 -176°; C6-O9-C10-N11 -20°, 0.094
5: C1-O2-C3-O4 1°; O2-C3-S5-C6 -177°; C3-S5-C6-C7 -63°; S5-C6-O9-C10 -177°; C6-O9-C10-N11 -9°, 0.104

COC(=O)S[C@@]1(/C=N/c2nc(C)no2)Oc2nn(C(N)=O)nc21

1: C1-O2-C3-O4 1°; O2-C3-S5-C6 179°; C3-S5-C6-C7 -53°; S5-C6-C7-N8 -39°; C7-N8-C9-N10 13°, 0.000
2: C1-O2-C3-O4 0°; O2-C3-S5-C6 -179°; C3-S5-C6-C7 -51°; S5-C6-C7-N8 -52°; C7-N8-C9-N10 0°, 0.017
3: C1-O2-C3-O4 0°; O2-C3-S5-C6 -176°; C3-S5-C6-C7 77°; S5-C6-C7-N8 -12°; C7-N8-C9-N10 -8°, 0.050
4: C1-O2-C3-O4 -4°; O2-C3-S5-C6 -3°; C3-S5-C6-C7 85°; S5-C6-C7-N8 -124°; C7-N8-C9-N10 -13°, 0.077
5: C1-O2-C3-O4 0°; O2-C3-S5-C6 179°; C3-S5-C6-C7 -53°; S5-C6-C7-N8 -39°; C7-N8-C9-N10 -154°, 0.080

COC(=O)S[C@@]1(OCc2ccccc2)CSCCc2sccc21

1: C1-O2-C3-O4 0°; O2-C3-S5-C6 -171°; C3-S5-C6-O7 -88°; S5-C6-O7-C8 58°; C6-O7-C8-C9 -173°, 0.000
2: C1-O2-C3-O4 0°; O2-C3-S5-C6 -178°; C3-S5-C6-O7 -67°; S5-C6-O7-C8 -42°; C6-O7-C8-C9 -154°, 0.039
3: C1-O2-C3-O4 0°; O2-C3-S5-C6 177°; C3-S5-C6-O7 -65°; S5-C6-O7-C8 -178°; C6-O7-C8-C9 -94°, 0.090
4: C1-O2-C3-O4 -1°; O2-C3-S5-C6 176°; C3-S5-C6-O7 -68°; S5-C6-O7-C8 174°; C6-O7-C8-C9 166°, 0.096
5: C1-O2-C3-O4 0°; O2-C3-S5-C6 179°; C3-S5-C6-O7 -69°; S5-C6-O7-C8 174°; C6-O7-C8-C9 163°, 0.098

COC(=O)S[C@@H]1CCCC[C@@H]1OC

1: C1-O2-C3-O4 0°; O2-C3-S5-C6 179°; C3-S5-C6-C7 -86°; C10-C11-O12-C13 78°; S5 on C6 equatorial; O12 on C11 axial, 0.000
2: C1-O2-C3-O4 1°; O2-C3-S5-C6 180°; C3-S5-C6-C7 -155°; C10-C11-O12-C13 87°; S5 on C6 equatorial; O12 on C11 axial, 0.021
3: C1-O2-C3-O4 -1°; O2-C3-S5-C6 177°; C3-S5-C6-C7 -78°; C10-C11-O12-C13 175°; S5 on C6 axial; O12 on C11 equatorial, 0.033
4: C1-O2-C3-O4 -1°; O2-C3-S5-C6 179°; C3-S5-C6-C7 -78°; C10-C11-O12-C13 73°; S5 on C6 axial; O12 on C11 equatorial, 0.091
5: C1-O2-C3-O4 0°; O2-C3-S5-C6 0°; C3-S5-C6-C7 -84°; C10-C11-O12-C13 76°; S5 on C6 equatorial; O12 on C11 axial, 0.108

COC(=O)S[C@@H]1CCCC[C@H]1OC

1: C1-O2-C3-O4 0°; O2-C3-S5-C6 -179°; C3-S5-C6-C7 -157°; C10-C11-O12-C13 -155°; S5 on C6 axial; O12 on C11 axial, 0.000
2: C1-O2-C3-O4 0°; O2-C3-S5-C6 179°; C3-S5-C6-C7 -86°; C10-C11-O12-C13 -163°; S5 on C6 axial; O12 on C11 axial, 0.033
3: C1-O2-C3-O4 -1°; O2-C3-S5-C6 177°; C3-S5-C6-C7 -75°; C10-C11-O12-C13 -82°; S5 on C6 equatorial; O12 on C11 equatorial, 0.041